Reaction enthalpies from bond strengths (computed, isolated molecules, 298.15 K, bond dissociation enthalpies in kJ/mol, ±2 kJ/mol)

CSC1OC1CC(=O)O + F → CSC1OC1CF + O=CO; broken C-C in CSC1OC1CC(=O)O 373.8, F-H in F 570.3; formed C-F in CSC1OC1CF 453.6, C-H in O=CO 411.6; ΔH 944.1 - 865.2 = 78.9 kJ/mol